Distorted molecules: calculated positions (Å) and forces (meV/Å, ±9); atoms in the order of the SMILES, hydrogens last

CN(C)C[C@H]([SiH3])Cl:

Energy above the relaxed shape: 286 meV

Positions:
C1 -0.180 -1.048 -1.906
N2 -0.030 -0.127 -0.827
C3 -0.368 1.246 -1.220
C4 -0.741 -0.589 0.371
C5 -0.284 0.160 1.578
Si6 1.561 0.212 1.672
Cl7 -0.983 -0.687 3.050
H8 -1.230 -1.080 -2.213
H9 0.412 -0.703 -2.745
H10 0.143 -2.049 -1.599
H11 0.184 1.554 -2.064
H12 -0.228 1.922 -0.406
H13 -1.484 1.312 -1.469
H14 -1.849 -0.448 0.199
H15 -0.586 -1.602 0.472
H16 -0.673 1.175 1.642
H17 1.988 0.561 3.073
H18 2.088 -1.144 1.395
H19 2.178 1.197 0.809

Forces:
C1 -285 -201 -152
N2 853 751 1037
C3 -2406 -1408 541
C4 -1777 2588 -1820
C5 -550 42 1026
Si6 1116 -574 1070
Cl7 327 330 -470
H8 -190 -274 -273
H9 130 -118 -200
H10 -44 248 -160
H11 711 242 -840
H12 377 447 493
H13 1062 -48 56
H14 616 -149 339
H15 557 -2170 353
H16 -213 -82 -102
H17 -265 -63 -399
H18 -60 91 -83
H19 41 347 -415

CC#CCC(=O)C(=O)CCO:

Energy above the relaxed shape: 1381 meV

Positions:
C1 1.696 -1.265 2.978
C2 0.583 -0.488 2.473
C3 -0.353 0.155 2.182
C4 -1.452 0.994 1.548
C5 -1.064 1.506 0.193
O6 -0.907 2.687 -0.073
C7 -0.863 0.433 -0.849
O8 -1.456 -0.563 -0.801
C9 0.082 0.633 -1.910
C10 0.217 -0.306 -3.005
O11 0.634 -1.678 -2.513
H12 2.235 -1.657 2.103
H13 2.377 -0.633 3.654
H14 1.409 -2.118 3.486
H15 -2.413 0.349 1.507
H16 -1.639 1.815 2.195
H17 1.171 0.888 -1.500
H18 -0.143 1.642 -2.387
H19 0.902 -0.144 -3.737
H20 -0.778 -0.447 -3.495
H21 -0.002 -1.917 -1.916

Forces:
C1 1917 1886 -714
C2 2642 -1923 1542
C3 -4083 2974 -2450
C4 -497 -2345 1131
C5 301 1121 147
O6 -186 -980 195
C7 1924 2357 -213
O8 -3269 -4390 871
C9 4339 4915 -825
C10 -2985 -4896 1276
O11 2034 2681 -2776
H12 321 369 345
H13 -914 -984 -1171
H14 -872 -1515 1289
H15 1555 1023 -182
H16 -269 838 398
H17 -2165 -618 -295
H18 71 -845 587
H19 1988 1194 -1693
H20 662 121 236
H21 -2516 -982 2300

F[C@H]([SiH3])CCc1ccccc1:

Energy above the relaxed shape: 3719 meV

Positions:
F1 -2.203 -0.791 -1.487
C2 -1.478 -1.151 -0.416
Si3 -2.084 -2.997 0.120
C4 -1.624 -0.159 0.865
C5 -1.107 1.135 0.352
C6 0.547 1.078 0.136
C7 1.373 1.182 1.141
C8 2.725 1.024 0.940
C9 3.197 1.113 -0.469
C10 2.185 1.264 -1.483
C11 0.849 1.264 -1.174
H12 -0.361 -1.129 -0.724
H13 -3.487 -2.852 0.420
H14 -2.060 -3.789 -1.076
H15 -1.118 -3.531 1.031
H16 -0.992 -0.561 1.565
H17 -2.668 -0.192 1.030
H18 -1.620 1.583 -0.471
H19 -1.125 1.892 1.305
H20 1.065 1.144 2.110
H21 3.398 1.007 1.616
H22 4.149 1.069 -0.586
H23 2.505 1.251 -2.383
H24 0.045 1.137 -2.042

Forces:
F1 -1045 1020 -1075
C2 2263 -2054 2897
Si3 777 2263 -1611
C4 -483 -987 -5628
C5 3444 2491 4591
C6 -8021 1374 -2534
C7 3458 -1215 1507
C8 -2516 1309 -8373
C9 -8595 204 3326
C10 989 -419 6084
C11 -399 -1370 -2882
H12 -1693 -223 474
H13 -534 -58 746
H14 109 -598 -665
H15 208 -350 940
H16 1050 -898 2108
H17 -1001 285 1004
H18 -167 34 -505
H19 -429 -1225 -2295
H20 -1240 82 2572
H21 4229 -242 4830
H22 5879 -263 -1440
H23 1915 243 -6200
H24 1804 600 2126

CN(C)C[C@H](C#N)C1CC1:

Energy above the relaxed shape: 667 meV

Positions:
C1 -2.785 0.083 0.158
N2 -1.532 -0.123 -0.422
C3 -1.651 -1.134 -1.509
C4 -0.586 -0.618 0.621
C5 0.820 -0.632 0.130
C6 1.677 -1.142 1.200
N7 2.367 -1.548 2.117
C8 1.346 0.780 -0.278
C9 2.798 1.177 -0.300
C10 1.841 1.780 0.756
H11 -3.450 0.507 -0.632
H12 -2.685 0.964 0.895
H13 -3.233 -0.776 0.622
H14 -1.980 -2.136 -1.097
H15 -2.355 -0.732 -2.220
H16 -0.697 -1.254 -1.978
H17 -0.912 -1.570 0.965
H18 -0.688 0.115 1.448
H19 0.975 -1.310 -0.693
H20 0.729 1.227 -1.059
H21 3.133 1.765 -1.080
H22 3.465 0.408 0.077
H23 1.536 2.787 0.635
H24 1.949 1.416 1.797

Forces:
C1 -1393 3475 462
N2 2266 -1707 -785
C3 -286 80 1523
C4 -1515 2171 -551
C5 1822 1157 145
C6 3310 -2101 4521
N7 -3196 1913 -4297
C8 -715 237 -53
C9 -1368 -1470 2317
C10 586 -1739 -88
H11 125 -599 583
H12 -300 -1532 -687
H13 -369 -597 401
H14 104 862 -488
H15 -234 -225 -263
H16 477 -125 -388
H17 -151 -1117 456
H18 280 -518 -266
H19 -157 -265 -484
H20 115 -249 236
H21 612 1047 -1346
H22 146 310 -68
H23 -179 660 -36
H24 22 329 -843

N#CCC[C@H](N=O)C(F)F:

Energy above the relaxed shape: 198 meV

Positions:
N1 -2.193 -1.434 -1.831
C2 -1.425 -0.571 -1.757
C3 -0.467 0.475 -1.496
C4 -0.363 0.889 -0.009
C5 -0.005 -0.277 0.892
N6 -0.042 0.018 2.306
O7 -0.561 1.081 2.578
C8 1.412 -0.816 0.647
F9 1.513 -1.492 -0.497
F10 2.316 0.186 0.618
H11 0.463 0.157 -1.965
H12 -0.805 1.405 -2.071
H13 0.383 1.686 0.066
H14 -1.322 1.287 0.264
H15 -0.648 -1.130 0.719
H16 1.714 -1.521 1.446

Forces:
N1 55 61 -140
C2 -589 -506 450
C3 -86 1941 -1040
C4 329 -485 -868
C5 1010 288 -1509
N6 -441 590 1294
O7 264 -475 -48
C8 111 -720 1621
F9 -179 -163 -995
F10 22 329 -98
H11 189 153 313
H12 454 -1252 672
H13 -180 -181 104
H14 -320 188 323
H15 -400 -294 136
H16 -237 526 -216

CC(C)(C)C/C=C/C#N:

Energy above the relaxed shape: 254 meV

Positions:
C1 1.323 -0.965 0.952
C2 0.133 -0.929 0.044
C3 -1.180 -0.788 0.822
C4 0.049 -2.202 -0.816
C5 0.213 0.267 -0.964
C6 0.350 1.656 -0.290
C7 -0.612 2.544 -0.370
C8 -0.465 3.826 0.253
N9 -0.433 4.844 0.771
H10 2.221 -0.991 0.383
H11 1.264 -1.870 1.571
H12 1.412 -0.105 1.618
H13 -2.045 -0.689 0.205
H14 -1.278 -1.649 1.509
H15 -1.181 0.107 1.446
H16 0.935 -2.338 -1.399
H17 -0.048 -3.073 -0.173
H18 -0.802 -2.190 -1.494
H19 1.150 0.099 -1.573
H20 -0.645 0.284 -1.644
H21 1.211 1.840 0.310
H22 -1.463 2.417 -1.005

Forces:
C1 -238 -302 830
C2 -1521 768 -1386
C3 899 -275 1311
C4 -215 132 689
C5 1604 759 347
C6 -17 -2812 -743
C7 -132 1499 -106
C8 -483 -1508 -647
N9 189 1615 775
H10 834 -212 -499
H11 168 220 -52
H12 -287 -5 9
H13 -544 -285 -662
H14 -210 320 -366
H15 198 30 71
H16 643 -20 -419
H17 -67 -133 88
H18 -82 133 36
H19 -910 209 378
H20 117 -118 175
H21 502 140 277
H22 -448 -157 -103

CN(C)CC(=O)NCC=O:

Energy above the relaxed shape: 1971 meV

Positions:
C1 -0.417 2.659 0.843
N2 -0.257 1.223 0.685
C3 -0.435 0.465 1.824
C4 1.132 0.879 0.441
C5 1.311 -0.491 -0.188
O6 2.360 -1.110 -0.109
N7 0.240 -0.940 -0.874
C8 0.277 -2.191 -1.566
C9 -1.035 -2.461 -2.242
O10 -1.980 -1.715 -2.185
H11 -1.469 2.890 1.003
H12 0.155 3.050 1.697
H13 -0.085 3.168 -0.060
H14 -0.220 0.838 2.773
H15 -1.813 0.743 1.992
H16 -0.631 -0.546 1.742
H17 1.750 0.906 1.349
H18 1.557 1.598 -0.262
H19 -0.602 -0.383 -0.889
H20 1.070 -2.215 -2.320
H21 0.494 -3.023 -0.888
H22 -1.086 -3.405 -2.807

Forces:
C1 -122 -77 323
N2 2377 59 -1410
C3 -8804 2032 1693
C4 1079 643 -1365
C5 17 -44 -76
O6 -23 37 23
N7 -3 37 -1
C8 9 -13 -10
C9 51 -14 10
O10 -52 33 -3
H11 -26 -77 40
H12 -9 -14 -35
H13 16 -114 -1
H14 1587 525 1422
H15 2982 -893 41
H16 736 -2097 -467
H17 -14 52 -69
H18 217 -45 -111
H19 -9 -25 -13
H20 -9 4 4
H21 2 2 6
H22 -1 -13 -6

CC(=O)CC[C@H](Cl)Cc1ccccc1:

Energy above the relaxed shape: 245 meV

Positions:
C1 1.517 3.378 2.846
C2 0.837 2.039 2.522
O3 1.499 1.023 2.553
C4 -0.639 2.021 2.186
C5 -1.134 0.672 1.700
C6 -0.577 0.254 0.351
Cl7 -1.094 1.438 -0.909
C8 -1.037 -1.140 -0.049
C9 -0.400 -1.649 -1.311
C10 -1.099 -1.667 -2.515
C11 -0.491 -2.118 -3.682
C12 0.828 -2.555 -3.658
C13 1.535 -2.540 -2.460
C14 0.924 -2.090 -1.296
H15 2.468 3.276 3.134
H16 0.859 3.892 3.597
H17 1.386 4.011 1.928
H18 -0.841 2.802 1.450
H19 -1.173 2.319 3.092
H20 -0.840 -0.096 2.419
H21 -2.224 0.676 1.641
H22 0.510 0.303 0.355
H23 -0.780 -1.805 0.781
H24 -2.124 -1.140 -0.143
H25 -2.124 -1.321 -2.538
H26 -1.047 -2.126 -4.609
H27 1.300 -2.908 -4.563
H28 2.561 -2.882 -2.431
H29 1.479 -2.082 -0.366

Forces:
C1 -5722 917 -1698
C2 1016 286 329
O3 -160 -233 -80
C4 72 260 53
C5 67 -41 -20
C6 9 27 10
Cl7 -4 3 -5
C8 -1 -40 14
C9 23 9 16
C10 -31 7 11
C11 19 -16 -35
C12 -21 7 18
C13 23 -4 -7
C14 10 -3 10
H15 3439 -417 1044
H16 839 -355 -383
H17 473 -448 737
H18 -10 -1 1
H19 0 -2 -4
H20 -4 6 0
H21 -4 22 12
H22 -7 -4 0
H23 -3 13 -11
H24 -6 4 -1
H25 8 -1 -5
H26 -2 1 6
H27 6 0 -9
H28 -17 7 0
H29 -10 -2 -5